## Calculated proton affinities (isolated molecules, 298.15 K, ±0.6 kcal/mol)

### C[Si](C)(C)CC(=O)OC(=O)CC=O

ion formed,atom,proton affinity (kcal/mol)
C[Si](C)(C)CC(=[OH+])OC(=O)CC=O,O,207.8
C[Si](C)(C)CC(=O)OC(=[OH+])CC=O,O,204.3

### C#Cc1coc(OC)n1

ion formed,atom,proton affinity (kcal/mol)
C#Cc1coc(OC)[nH+]1,N,215.9
C#Cc1coc([OH+]C)n1,O,166.9

### CC#Cc1ccc(-c2ccc(OC)cc2)o1

ion formed,atom,proton affinity (kcal/mol)
CC#Cc1ccc(-c2ccc([OH+]C)cc2)o1,O,190.1

### C=CC(SC#N)c1ccc(OC)cc1

ion formed,atom,proton affinity (kcal/mol)
C=CC(SC#N)c1ccc([OH+]C)cc1,O,185.7